Calculated conformers (isolated molecules, atoms numbered as in the SMILES, hydrogens last, from a machine-learned potential, ±0.4 kJ/mol)

**CC(=O)O/N=C\Cl**

{"conformer": "1", "shape": "C1-C2-O4-N5 -180°; C2-O4-N5-C6 -179°", "energy_above_the_lowest_kj_per_mol": 0.00}
{"conformer": "2", "shape": "C1-C2-O4-N5 0°; C2-O4-N5-C6 -180°", "energy_above_the_lowest_kj_per_mol": 2.48}

**Nc1ccc(/C=C/OCc2ccco2)cc1**

{"conformer": "1", "shape": "H17-N1-C2-C3 -29°; C4-C5-C6-C7 15°; C6-C7-O8-C9 -2°; C7-O8-C9-C10 -179°; O8-C9-C10-C11 -107°", "energy_above_the_lowest_kj_per_mol": 0.00}
{"conformer": "2", "shape": "H17-N1-C2-C3 156°; C4-C5-C6-C7 -152°; C6-C7-O8-C9 2°; C7-O8-C9-C10 -72°; O8-C9-C10-C11 -43°", "energy_above_the_lowest_kj_per_mol": 2.02}
{"conformer": "3", "shape": "H17-N1-C2-C3 -157°; C4-C5-C6-C7 26°; C6-C7-O8-C9 1°; C7-O8-C9-C10 179°; O8-C9-C10-C11 5°", "energy_above_the_lowest_kj_per_mol": 2.29}
{"conformer": "4", "shape": "H17-N1-C2-C3 28°; C4-C5-C6-C7 -22°; C6-C7-O8-C9 -1°; C7-O8-C9-C10 78°; O8-C9-C10-C11 -120°", "energy_above_the_lowest_kj_per_mol": 2.35}
{"conformer": "5", "shape": "H17-N1-C2-C3 27°; C4-C5-C6-C7 17°; C6-C7-O8-C9 -165°; C7-O8-C9-C10 74°; O8-C9-C10-C11 6°", "energy_above_the_lowest_kj_per_mol": 6.04}

**FCc1cnnc(/N=N/c2ccc3cnncc3c2)n1**

{"conformer": "1", "shape": "F1-C2-C3-C4 -2°; N6-C7-N8-N9 49°; N8-N9-C10-C11 -2°", "energy_above_the_lowest_kj_per_mol": 0.00}
{"conformer": "2", "shape": "F1-C2-C3-C4 -1°; N6-C7-N8-N9 142°; N8-N9-C10-C11 -174°", "energy_above_the_lowest_kj_per_mol": 3.10}
{"conformer": "3", "shape": "F1-C2-C3-C4 0°; N6-C7-N8-N9 -141°; N8-N9-C10-C11 -177°", "energy_above_the_lowest_kj_per_mol": 3.29}
{"conformer": "4", "shape": "F1-C2-C3-C4 5°; N6-C7-N8-N9 -47°; N8-N9-C10-C11 -168°", "energy_above_the_lowest_kj_per_mol": 3.47}

**CC(C)[C@]12CCC[C@H]1N[C@H](OC(=O)c1ncns1)CC2**

{"conformer": "1", "shape": "C1-C2-C4-C5 -77°; N9-C10-O11-C12 157°; C10-O11-C12-O13 -1°; O11-C12-C14-N15 -3°; C2 on C4 equatorial; C5 on C4 axial; C7 on C8 equatorial; O11 on C10 axial", "energy_above_the_lowest_kj_per_mol": 0.00}
{"conformer": "2", "shape": "C1-C2-C4-C5 -76°; N9-C10-O11-C12 159°; C10-O11-C12-O13 -2°; O11-C12-C14-N15 179°; C2 on C4 equatorial; C5 on C4 axial; C7 on C8 equatorial; O11 on C10 axial", "energy_above_the_lowest_kj_per_mol": 2.48}
{"conformer": "3", "shape": "C1-C2-C4-C5 -68°; N9-C10-O11-C12 64°; C10-O11-C12-O13 5°; O11-C12-C14-N15 -177°", "energy_above_the_lowest_kj_per_mol": 5.54}
{"conformer": "4", "shape": "C1-C2-C4-C5 58°; N9-C10-O11-C12 163°; C10-O11-C12-O13 0°; O11-C12-C14-N15 -2°", "energy_above_the_lowest_kj_per_mol": 9.44}
{"conformer": "5", "shape": "C1-C2-C4-C5 161°; N9-C10-O11-C12 159°; C10-O11-C12-O13 -1°; O11-C12-C14-N15 -1°; C2 on C4 equatorial; C5 on C4 axial; C7 on C8 equatorial; O11 on C10 axial", "energy_above_the_lowest_kj_per_mol": 9.51}

**CC(C)[C@]12CCC[C@@H]1N[C@H](OC(=O)c1ncns1)CC2**

{"conformer": "1", "shape": "C1-C2-C4-C5 -84°; N9-C10-O11-C12 69°; C10-O11-C12-O13 -1°; O11-C12-C14-N15 -3°; C2 on C4 axial; C5 on C4 equatorial; C7 on C8 equatorial; O11 on C10 equatorial; hydrogen bond N9-H···O13 2.30 Å", "energy_above_the_lowest_kj_per_mol": 0.00}
{"conformer": "2", "shape": "C1-C2-C4-C5 38°; N9-C10-O11-C12 71°; C10-O11-C12-O13 0°; O11-C12-C14-N15 -176°; C2 on C4 axial; C5 on C4 equatorial; C7 on C8 equatorial; O11 on C10 equatorial", "energy_above_the_lowest_kj_per_mol": 1.34}
{"conformer": "3", "shape": "C1-C2-C4-C5 -82°; N9-C10-O11-C12 70°; C10-O11-C12-O13 0°; O11-C12-C14-N15 -176°; C2 on C4 axial; C5 on C4 equatorial; C7 on C8 equatorial; O11 on C10 equatorial", "energy_above_the_lowest_kj_per_mol": 2.64}
{"conformer": "4", "shape": "C1-C2-C4-C5 38°; N9-C10-O11-C12 158°; C10-O11-C12-O13 1°; O11-C12-C14-N15 1°; C2 on C4 axial; C5 on C4 equatorial; C7 on C8 equatorial; O11 on C10 equatorial", "energy_above_the_lowest_kj_per_mol": 7.47}
{"conformer": "5", "shape": "C1-C2-C4-C5 39°; N9-C10-O11-C12 157°; C10-O11-C12-O13 1°; O11-C12-C14-N15 178°; C2 on C4 axial; C5 on C4 equatorial; C7 on C8 equatorial; O11 on C10 equatorial", "energy_above_the_lowest_kj_per_mol": 8.29}

**N[C@H]([SiH3])C(=O)NCF**

{"conformer": "1", "shape": "H9-N1-C2-Si3 -40°; N1-C2-C4-O5 -165°; C2-C4-N6-C7 -176°; C4-N6-C7-F8 93°", "energy_above_the_lowest_kj_per_mol": 0.00}
{"conformer": "2", "shape": "H9-N1-C2-Si3 -82°; N1-C2-C4-O5 165°; C2-C4-N6-C7 173°; C4-N6-C7-F8 -93°; hydrogen bond N6-H···N1 2.16 Å", "energy_above_the_lowest_kj_per_mol": 1.78}
{"conformer": "3", "shape": "H9-N1-C2-Si3 -163°; N1-C2-C4-O5 20°; C2-C4-N6-C7 15°; C4-N6-C7-F8 73°", "energy_above_the_lowest_kj_per_mol": 12.49}
{"conformer": "4", "shape": "H9-N1-C2-Si3 -179°; N1-C2-C4-O5 -168°; C2-C4-N6-C7 171°; C4-N6-C7-F8 -91°", "energy_above_the_lowest_kj_per_mol": 14.25}